## Bonds broken and formed (calculated, gas phase, 298.15 K, bond dissociation enthalpies in kJ/mol, ±2 kJ/mol)

FC(F)(F)c1cccc(NCC2CC2)c1 + Cl → FC(F)(F)c1cccc(Cl)c1 + NCC1CC1
Broken: C-N in FC(F)(F)c1cccc(NCC2CC2)c1 428, Cl-H in Cl 431
Formed: C-Cl in FC(F)(F)c1cccc(Cl)c1 404, N-H in NCC1CC1 417
ΔH = 859 - 821 = 38 kJ/mol

FCNc1cccc(Br)c1 + N → NNc1cccc(Br)c1 + CF
Broken: N-C in FCNc1cccc(Br)c1 340, N-H in N 449
Formed: N-N in NNc1cccc(Br)c1 230, C-H in CF 423
ΔH = 789 - 653 = 136 kJ/mol